**Conformers of CC(=O)N[C@]12CCC[C@H]1[C@H](C)[C@]2(O)[C@H](C)[C@@H]1C[C@@H]2CCS[C@H]2N1 (computed, isolated molecules, atoms numbered as in the SMILES, hydrogens last, ±0.1 kcal/mol)**

conformer: shape | ΔE (kcal/mol)
1: C1-C2-N4-C5 -176°; C2-N4-C5-C6 161°; C10-C12-O13-H39 -106°; C10-C12-C14-C15 -172°; C12-C14-C16-C17 -170°; hydrogen bond O13-H···N23 1.90 Å | 0.00
2: C1-C2-N4-C5 -174°; C2-N4-C5-C6 61°; C10-C12-O13-H39 -104°; C10-C12-C14-C15 -171°; C12-C14-C16-C17 -171°; hydrogen bond O13-H···N23 1.88 Å | 2.77
3: C1-C2-N4-C5 172°; C2-N4-C5-C6 -34°; C10-C12-O13-H39 -105°; C10-C12-C14-C15 -173°; C12-C14-C16-C17 -173°; hydrogen bond O13-H···N23 1.91 Å | 3.32
4: C1-C2-N4-C5 174°; C2-N4-C5-C6 -43°; C10-C12-O13-H39 163°; C10-C12-C14-C15 177°; C12-C14-C16-C17 168°; hydrogen bond N23-H···O13 2.08 Å | 6.11
5: C1-C2-N4-C5 -19°; C2-N4-C5-C6 164°; C10-C12-O13-H39 -106°; C10-C12-C14-C15 -172°; C12-C14-C16-C17 -170°; hydrogen bond O13-H···N23 1.88 Å | 6.46